Calculated reaction enthalpies from bond strengths (isolated molecules, 298.15 K, bond dissociation enthalpies in kcal/mol, machine-learned potential, ±0.5 kcal/mol)

C=CCC(=O)SCC1CO1 + S (hydrogen sulfide) -> C=CCC(=O)S + SCC1CO1: ΔH 5.3 kcal/mol
  broken: C-S in C=CCC(=O)SCC1CO1 76.2, S-H in S (hydrogen sulfide) 90.9
  formed: C-S in C=CCC(=O)S 74.0, S-H in SCC1CO1 87.8

C=CCC(=O)SCCCl + Br (hydrogen bromide) -> ClCCBr + C=CCC(=O)S: ΔH 6.3 kcal/mol
  broken: C-S in C=CCC(=O)SCCCl 77.9, Br-H in Br (hydrogen bromide) 87.2
  formed: C-Br in ClCCBr 70.1, S-H in C=CCC(=O)S 88.7